Computed bond dissociation enthalpies (isolated molecules, 298.15 K, some bonds left out, ±0.02 eV):

**NCc1cnc(Br)cn1**

bond: radicals formed, bond dissociation enthalpy (eV)
- C-N: amino radical ([NH2]) + [CH2]c1cnc(Br)cn1, 3.188
- C-C: [CH2]N + Brc1cn[c]cn1, 4.036
- C-Br: NCc1cn[c]cn1 + bromine atom ([Br]), 3.318
- N-H: [NH]Cc1cnc(Br)cn1 + hydrogen atom ([H]), 4.303
- C-H: N[CH]c1cnc(Br)cn1 + hydrogen atom ([H]), 3.230
- C-H: NCc1[c]nc(Br)cn1 + hydrogen atom ([H]), 4.659

**NCc1cnc(C(F)(F)F)cn1**

- C-N: amino radical ([NH2]) + [CH2]c1cnc(C(F)(F)F)cn1, 3.227
- C-C: [CH2]N + FC(F)(F)c1cn[c]cn1, 4.050
- C-C: NCc1cn[c]cn1 + F[C](F)F, 4.489
- C-F: NCc1cnc([C](F)F)cn1 + fluorine atom ([F]), 5.124
- N-H: [NH]Cc1cnc(C(F)(F)F)cn1 + hydrogen atom ([H]), 4.333
- C-H: N[CH]c1cnc(C(F)(F)F)cn1 + hydrogen atom ([H]), 3.406
- C-H: NCc1[c]nc(C(F)(F)F)cn1 + hydrogen atom ([H]), 4.674
- C-H: NCc1cnc(C(F)(F)F)[c]n1 + hydrogen atom ([H]), 4.697

**NCc1cnc(C(N)=O)cn1**

- C-N: amino radical ([NH2]) + [CH2]c1cnc(C(N)=O)cn1, 3.204
- C-C: [CH2]N + NC(=O)c1cn[c]cn1, 4.042
- C-C: NCc1cn[c]cn1 + N[C]=O, 4.308
- C-N: NCc1cnc([C]=O)cn1 + amino radical ([NH2]), 4.542
- N-H: [NH]Cc1cnc(C(N)=O)cn1 + hydrogen atom ([H]), 4.327
- C-H: N[CH]c1cnc(C(N)=O)cn1 + hydrogen atom ([H]), 3.187
- C-H: NCc1[c]nc(C(N)=O)cn1 + hydrogen atom ([H]), 4.674
- N-H: [NH]C(=O)c1cnc(CN)cn1 + hydrogen atom ([H]), 5.052
- C-H: NCc1cnc(C(N)=O)[c]n1 + hydrogen atom ([H]), 4.754

**NCc1cnc(C2CC2)cn1**

- C-N: amino radical ([NH2]) + [CH2]c1cnc(C2CC2)cn1, 3.209
- C-C: [CH2]N + [c]1cnc(C2CC2)cn1, 4.032
- C-C: NCc1cn[c]cn1 + [CH]1CC1, 4.835
- N-H: [NH]Cc1cnc(C2CC2)cn1 + hydrogen atom ([H]), 4.350
- C-H: N[CH]c1cnc(C2CC2)cn1 + hydrogen atom ([H]), 3.298
- C-H: NCc1[c]nc(C2CC2)cn1 + hydrogen atom ([H]), 4.636
- C-H: NCc1cnc([C]2CC2)cn1 + hydrogen atom ([H]), 4.369
- C-H: NCc1cnc(C2[CH]C2)cn1 + hydrogen atom ([H]), 4.729
- C-H: NCc1cnc(C2CC2)[c]n1 + hydrogen atom ([H]), 4.629

**NCc1cnc(CN)cn1**

- C-N: amino radical ([NH2]) + [CH2]c1cnc(CN)cn1, 3.198
- C-C: [CH2]N + NCc1cn[c]cn1, 3.999
- N-H: [NH]Cc1cnc(CN)cn1 + hydrogen atom ([H]), 4.318
- C-H: N[CH]c1cnc(CN)cn1 + hydrogen atom ([H]), 3.252
- C-H: NCc1[c]nc(CN)cn1 + hydrogen atom ([H]), 4.609

**NCc1cnc(CO)cn1**

- C-N: amino radical ([NH2]) + [CH2]c1cnc(CO)cn1, 3.230
- C-C: [CH2]N + OCc1cn[c]cn1, 4.062
- C-C: NCc1cn[c]cn1 + [CH2]O, 4.223
- C-O: [CH2]c1cnc(CN)cn1 + hydroxyl radical ([OH]), 3.608
- N-H: [NH]Cc1cnc(CO)cn1 + hydrogen atom ([H]), 4.364
- C-H: N[CH]c1cnc(CO)cn1 + hydrogen atom ([H]), 3.479
- C-H: NCc1[c]nc(CO)cn1 + hydrogen atom ([H]), 4.703
- C-H: NCc1cnc([CH]O)cn1 + hydrogen atom ([H]), 3.414
- O-H: NCc1cnc(C[O])cn1 + hydrogen atom ([H]), 4.616
- C-H: NCc1cnc(CO)[c]n1 + hydrogen atom ([H]), 4.629